Bond lengths and angles, computed (isolated molecules, atoms numbered as in the SMILES, hydrogens last)

C=CN1CCC[C@H]2C[C@H](CN[C@@H]3C[C@@H]3CCO)C[C@@H]21:

bond: length (Å)
- C1=C2: 1.341
- C2-N3: 1.390
- N3-C4: 1.457
- C4-C5: 1.524
- C5-C6: 1.527
- C6-C7: 1.514
- C7-C8: 1.522
- C8-C9: 1.548
- C9-C10: 1.520
- C10-N11: 1.456
- N11-C12: 1.433
- C12-C13: 1.499
- C13-C14: 1.509
- C14-C15: 1.505
- C15-C16: 1.518
- C16-O17: 1.420
- C9-C18: 1.551
- C18-C19: 1.524
- C19-N3: 1.456
- C19-C7: 1.522
- C14-C12: 1.506

angle: value (degrees)
- C1-C2-N3: 127.7
- C2-N3-C4: 115.7
- C2-N3-C19: 115.3
- C4-N3-C19: 111.8
- N3-C4-C5: 112.2
- C4-C5-C6: 112.2
- C5-C6-C7: 107.9
- C6-C7-C8: 119.2
- C6-C7-C19: 110.8
- C8-C7-C19: 101.8
- C7-C8-C9: 103.9
- C8-C9-C10: 112.2
- C8-C9-C18: 105.7
- C10-C9-C18: 110.6

C=CN1CCC[C@H]2CCCC[C@@]21N(C)C:

bond: length (Å)
- C1=C2: 1.345
- C2-N3: 1.382
- N3-C4: 1.453
- C4-C5: 1.519
- C5-C6: 1.519
- C6-C7: 1.527
- C7-C8: 1.527
- C8-C9: 1.523
- C9-C10: 1.522
- C10-C11: 1.526
- C11-C12: 1.545
- C12-N13: 1.478
- N13-C14: 1.453
- N13-C15: 1.455
- C12-N3: 1.483
- C12-C7: 1.552

angle: value (degrees)
- C1-C2-N3: 128.5
- C2-N3-C4: 117.0
- C2-N3-C12: 120.8
- C4-N3-C12: 117.5
- N3-C4-C5: 111.3
- C4-C5-C6: 111.6
- C5-C6-C7: 110.1
- C6-C7-C8: 114.0
- C6-C7-C12: 115.7
- C8-C7-C12: 112.6
- C7-C8-C9: 110.2
- C8-C9-C10: 110.4
- C9-C10-C11: 112.3
- C10-C11-C12: 112.3

C=CN1CCCC[C@H]1C=O:

bond: length (Å)
- C1=C2: 1.339
- C2-N3: 1.397
- N3-C4: 1.464
- C4-C5: 1.515
- C5-C6: 1.521
- C6-C7: 1.520
- C7-C8: 1.533
- C8-C9: 1.516
- C9=O10: 1.205
- C8-N3: 1.452

angle: value (degrees)
- C1-C2-N3: 127.8
- C2-N3-C4: 112.0
- C2-N3-C8: 115.4
- C4-N3-C8: 115.2
- N3-C4-C5: 112.0
- C4-C5-C6: 109.6
- C5-C6-C7: 109.2
- C6-C7-C8: 112.2
- C7-C8-C9: 105.1
- C7-C8-N3: 111.3
- C9-C8-N3: 109.5
- C8-C9-O10: 123.4

C=CN1CCCC[C@H]1S(=O)(=O)Nc1ncno1:

bond: length (Å)
- C1=C2: 1.339
- C2-N3: 1.390
- N3-C4: 1.460
- C4-C5: 1.520
- C5-C6: 1.522
- C6-C7: 1.524
- C7-C8: 1.526
- C8-S9: 1.833
- S9=O10: 1.422
- S9=O11: 1.427
- S9-N12: 1.669
- N12-C13: 1.365
- C13:N14: 1.298
- N14:C15: 1.372
- C15:N16: 1.300
- N16:O17: 1.419
- C8-N3: 1.430
- O17:C13: 1.329

angle: value (degrees)
- C1-C2-N3: 127.2
- C2-N3-C4: 118.4
- C2-N3-C8: 116.9
- C4-N3-C8: 118.5
- N3-C4-C5: 110.9
- C4-C5-C6: 111.4
- C5-C6-C7: 109.4
- C6-C7-C8: 112.0
- C7-C8-S9: 108.6
- C7-C8-N3: 113.2
- S9-C8-N3: 112.4
- C8-S9-O10: 108.6
- C8-S9-O11: 109.9
- C8-S9-N12: 103.9